Bond lengths and angles, calculated (gas phase, atoms numbered as in the SMILES, hydrogens last)

**CN(C)[C@@H]1[C@H]([C@@H](O)c2ncon2)CNC[C@@H]1C(C)(C)C**

bond     length (Å)
C1-N2    1.447
N2-C3    1.452
N2-C4    1.463
C4-C5    1.550
C5-C6    1.529
C6-O7    1.419
C6-C8    1.495
C8:N9    1.381
N9:C10   1.291
C10:O11  1.329
O11:N12  1.406
C5-C13   1.533
C13-N14  1.456
N14-C15  1.460
C15-C16  1.535
C16-C17  1.552
C17-C18  1.533
C17-C19  1.529
C17-C20  1.531
C16-C4   1.550
N12:C8   1.300

angle      value (degrees)
C1-N2-C3   110.5
C1-N2-C4   120.7
C3-N2-C4   115.8
N2-C4-C5   118.1
N2-C4-C16  114.7
C5-C4-C16  107.7
C4-C5-C6   112.0
C4-C5-C13  113.0
C6-C5-C13  112.9
C5-C6-O7   111.7
C5-C6-C8   111.1
O7-C6-C8   108.7
C6-C8-N9   121.2
C6-C8-N12  124.1

**CC(=O)Nc1ccc2nc(F)[nH]c2c1**

bond     length (Å)
C1-C2    1.510
C2=O3    1.216
C2-N4    1.368
N4-C5    1.408
C5:C6    1.409
C6:C7    1.383
C7:C8    1.391
C8:N9    1.396
N9:C10   1.284
C10-F11  1.313
C10:N12  1.361
N12:C13  1.386
C13:C14  1.389
C14:C5   1.392
C13:C8   1.402

angle       value (degrees)
C1-C2-O3    122.2
C1-C2-N4    114.0
O3-C2-N4    123.9
C2-N4-C5    128.6
N4-C5-C6    116.2
N4-C5-C14   122.6
C6-C5-C14   121.2
C5-C6-C7    122.0
C6-C7-C8    117.8
C7-C8-N9    129.8
C7-C8-C13   119.3
N9-C8-C13   110.9
C8-N9-C10   102.8
N9-C10-F11  125.2

**NS(=O)(=O)CCC#Cc1nnncc1Br**

bond      length (Å)
N1-S2     1.629
S2=O3     1.429
S2=O4     1.428
S2-C5     1.786
C5-C6     1.529
C6-C7     1.457
C7#C8     1.207
C8-C9     1.420
C9:N10    1.351
N10:N11   1.313
N11:N12   1.322
N12:C13   1.334
C13:C14   1.381
C14-Br15  1.866
C14:C9    1.388

angle       value (degrees)
N1-S2-O3    110.5
N1-S2-O4    106.3
N1-S2-C5    104.2
O3-S2-O4    121.6
O3-S2-C5    106.4
O4-S2-C5    106.6
S2-C5-C6    113.5
C5-C6-C7    112.3
C6-C7-C8    174.3
C7-C8-C9    170.7
C8-C9-N10   115.3
C8-C9-C14   124.8
N10-C9-C14  119.9
C9-N10-N11  121.0

**c1ccc(CSSC[C@@H]2CO2)cc1**

bond     length (Å)
C1:C2    1.389
C2:C3    1.393
C3:C4    1.393
C4-C5    1.495
C5-S6    1.830
S6-S7    2.032
S7-C8    1.819
C8-C9    1.497
C9-C10   1.458
C10-O11  1.434
C4:C12   1.396
C12:C13  1.388
C13:C1   1.393
O11-C9   1.430

angle       value (degrees)
C2-C1-C13   119.8
C1-C2-C3    120.1
C2-C3-C4    120.5
C3-C4-C5    120.2
C3-C4-C12   119.1
C5-C4-C12   120.6
C4-C5-S6    112.9
C5-S6-S7    103.2
S6-S7-C8    103.8
S7-C8-C9    112.3
C8-C9-C10   121.0
C8-C9-O11   115.2
C10-C9-O11  59.5
C9-C10-O11  59.3

**O=C(/C=C/[SiH3])Cc1ccc([N+](=O)[O-])cc1**

bond     length (Å)
O1=C2    1.216
C2-C3    1.484
C3=C4    1.342
C4-Si5   1.862
C2-C6    1.519
C6-C7    1.510
C7:C8    1.394
C8:C9    1.389
C9:C10   1.385
C10-N11  1.468
N11=O12  1.222
N11-O13  1.222
C10:C14  1.387
C14:C15  1.387
C15:C7   1.397

angle        value (degrees)
O1-C2-C3     119.7
O1-C2-C6     120.4
C3-C2-C6     119.8
C2-C3-C4     125.3
C3-C4-Si5    122.8
C2-C6-C7     110.5
C6-C7-C8     121.0
C6-C7-C15    119.8
C8-C7-C15    119.2
C7-C8-C9     120.9
C8-C9-C10    118.4
C9-C10-N11   118.8
C9-C10-C14   122.3
N11-C10-C14  118.9

**CO[C@@]12CN[C@@H]3CCO[C@@]31C[C@](C)(OCc1ocnc1P(C)C)O2**

bond     length (Å)
C1-O2    1.417
O2-C3    1.424
C3-C4    1.516
C4-N5    1.486
N5-C6    1.502
C6-C7    1.518
C7-C8    1.518
C8-O9    1.431
O9-C10   1.430
C10-C11  1.517
C11-C12  1.554
C12-C13  1.514
C12-O14  1.403
O14-C15  1.420
C15-C16  1.484
C16:O17  1.366
O17:C18  1.349
C18:N19  1.288
N19:C20  1.404
C20-P21  1.809
P21-C22  1.837
P21-C23  1.837
C12-O24  1.458
C10-C3   1.519
C20:C16  1.356
O24-C3   1.390
C10-C6   1.525

angle       value (degrees)
C1-O2-C3    113.4
O2-C3-C4    109.7
O2-C3-C10   106.1
O2-C3-O24   109.9
C4-C3-C10   101.2
C4-C3-O24   123.3
C10-C3-O24  104.8
C3-C4-N5    101.3
C4-N5-C6    109.7
N5-C6-C7    109.8
N5-C6-C10   102.9
C7-C6-C10   103.2
C6-C7-C8    100.1
C7-C8-O9    105.5